## Vibrations, calculated (gas phase, harmonic)

### O=C(N[C@]12CCCCC[C@H]1[C@H]1CCCN[C@H]1C2)N1CCCN1, C17H30N4O

Frequencies (harmonic, cm-1): 23, 46, 48, 60, 97, 104, 118, 162, 173, 192, 213, 234, 248, 267, 291, 314, 322, 338, 352, 363, 393, 402, 424, 444, 465, 505, 508, 532, 541, 570, 594, 618, 687, 708, 740, 753, 782, 791, 817, 826, 843, 853, 860, 868, 881, 891, 891, 914, 918, 940, 957, 965, 977, 981, 990, 999, 1013, 1032, 1041, 1055, 1067, 1069, 1078, 1100, 1116, 1119, 1134, 1144, 1149, 1153, 1170, 1180, 1182, 1204, 1216, 1225, 1225, 1238, 1247, 1266, 1273, 1276, 1290, 1293, 1304, 1314, 1326, 1330, 1333, 1346, 1351, 1354, 1366, 1366, 1370, 1374, 1382, 1387, 1389, 1398, 1399, 1405, 1411, 1420, 1470, 1479, 1484, 1486, 1487, 1491, 1493, 1498, 1499, 1500, 1507, 1510, 1520, 1539, 1560, 1730, 2927, 2936, 3011, 3012, 3015, 3017, 3024, 3036, 3042, 3048, 3050, 3056, 3058, 3062, 3062, 3063, 3067, 3069, 3077, 3077, 3085, 3092, 3111, 3114, 3115, 3124, 3133, 3476, 3506, 3618
Zero-point energy: 1244 kJ/mol
Entropy at 298.15 K (vibrations below 60 cm^-1 counted as 60): 592.1 J/(mol K)
Rotational constants (GHz): 0.500, 0.184, 0.159

### O=C(N[C@]12CCCCC[C@H]1[C@@H]1CCCN[C@@H]1C2)N1CCCN1, C17H30N4O

Frequencies (harmonic, cm-1): 18, 27, 41, 56, 86, 91, 109, 123, 139, 178, 192, 199, 260, 276, 298, 328, 332, 344, 356, 370, 392, 414, 424, 465, 487, 505, 546, 564, 574, 594, 617, 664, 686, 701, 720, 741, 782, 785, 804, 818, 827, 840, 849, 874, 881, 894, 902, 911, 921, 926, 933, 950, 968, 985, 990, 993, 1008, 1017, 1022, 1030, 1056, 1072, 1086, 1096, 1102, 1115, 1126, 1150, 1153, 1156, 1161, 1167, 1184, 1196, 1199, 1220, 1239, 1246, 1251, 1257, 1270, 1274, 1281, 1294, 1303, 1310, 1316, 1321, 1332, 1336, 1340, 1346, 1358, 1367, 1369, 1372, 1380, 1383, 1384, 1390, 1398, 1399, 1409, 1416, 1475, 1479, 1483, 1486, 1492, 1494, 1495, 1496, 1500, 1506, 1509, 1510, 1522, 1524, 1554, 1739, 2929, 2945, 3005, 3017, 3022, 3023, 3027, 3032, 3036, 3039, 3040, 3050, 3056, 3062, 3063, 3063, 3070, 3076, 3077, 3081, 3087, 3088, 3099, 3112, 3116, 3130, 3160, 3502, 3524, 3588
Zero-point energy: 1243 kJ/mol
Entropy at 298.15 K (vibrations below 60 cm^-1 counted as 60): 597.3 J/(mol K)
Rotational constants (GHz): 0.397, 0.239, 0.194

### CCc1cccc2ccc(C(C)C)cc12, C15H18

Frequencies (harmonic, cm-1): 40, 67, 87, 121, 159, 176, 200, 213, 234, 250, 267, 299, 341, 383, 422, 442, 443, 519, 523, 552, 563, 593, 694, 696, 717, 764, 792, 806, 848, 853, 873, 902, 918, 932, 937, 973, 977, 979, 988, 1035, 1062, 1088, 1100, 1109, 1139, 1166, 1183, 1186, 1230, 1236, 1268, 1286, 1291, 1336, 1350, 1358, 1389, 1402, 1408, 1412, 1415, 1424, 1480, 1492, 1493, 1497, 1503, 1504, 1509, 1517, 1518, 1549, 1628, 1644, 1676, 3031, 3033, 3034, 3039, 3044, 3083, 3104, 3110, 3116, 3117, 3118, 3120, 3168, 3168, 3177, 3180, 3187, 3200
Zero-point energy: 756 kJ/mol
Entropy at 298.15 K (vibrations below 60 cm^-1 counted as 60): 488.1 J/(mol K)
Rotational constants (GHz): 0.979, 0.413, 0.318

### C[S@](=O)[C@H]1C(=O)OC[C@H]1C(N)=O, C6H9NO4S

Frequencies (harmonic, cm-1): 59, 77, 108, 155, 163, 179, 198, 234, 282, 290, 352, 385, 423, 480, 544, 562, 624, 643, 668, 698, 715, 762, 800, 873, 909, 960, 983, 1012, 1044, 1071, 1084, 1113, 1151, 1195, 1204, 1230, 1272, 1326, 1342, 1349, 1388, 1419, 1449, 1465, 1523, 1650, 1763, 1832, 3054, 3090, 3103, 3114, 3157, 3164, 3176, 3504, 3671
Zero-point energy: 419 kJ/mol
Entropy at 298.15 K (vibrations below 60 cm^-1 counted as 60): 447.2 J/(mol K)
Rotational constants (GHz): 1.195, 0.765, 0.592

### C[S@](=O)[C@@H]1C(=O)OC[C@H]1C(N)=O, C6H9NO4S

Frequencies (harmonic, cm-1): 32, 57, 70, 145, 180, 191, 220, 230, 266, 297, 333, 365, 422, 456, 491, 548, 607, 648, 689, 704, 714, 762, 844, 887, 914, 968, 979, 1004, 1069, 1085, 1092, 1123, 1159, 1174, 1211, 1232, 1238, 1306, 1332, 1338, 1398, 1420, 1465, 1470, 1537, 1651, 1758, 1826, 3045, 3051, 3073, 3108, 3156, 3166, 3171, 3457, 3690
Zero-point energy: 418 kJ/mol
Entropy at 298.15 K (vibrations below 60 cm^-1 counted as 60): 453.9 J/(mol K)
Rotational constants (GHz): 1.053, 0.802, 0.502